# Conformers (computed, isolated molecules, atoms numbered as in the SMILES, hydrogens last, ±0.004 eV)

## CP(C)[C@@H]1[C@H]2SC[C@@H]2C[C@@H]1Oc1cscc1C(N)=O

| conformer | shape | ΔE (eV) |
| --- | --- | --- |
| 1 | C1-P2-C4-C5 -77°; C9-C10-O11-C12 74°; C10-O11-C12-C13 -2°; C15-C16-C17-N18 177°; C16-C17-N18-H36 -177° | 0.000 |
| 2 | C1-P2-C4-C5 23°; C9-C10-O11-C12 74°; C10-O11-C12-C13 -9°; C15-C16-C17-N18 162°; C16-C17-N18-H36 -10° | 0.100 |
| 3 | C1-P2-C4-C5 35°; C9-C10-O11-C12 68°; C10-O11-C12-C13 43°; C15-C16-C17-N18 -177°; C16-C17-N18-H36 -175° | 0.169 |

## CP(C)[C@@H]1[C@@H](S)N[C@@H]2[C@@H](Br)CC[C@@]21C(C)(C)C

| conformer | shape | ΔE (eV) |
| --- | --- | --- |
| 1 | C1-P2-C4-C5 14°; C4-C5-S6-H26 178°; C12-C13-C14-C15 -71° | 0.000 |
| 2 | C1-P2-C4-C5 -87°; C4-C5-S6-H26 -172°; C12-C13-C14-C15 169° | 0.055 |
| 3 | C1-P2-C4-C5 -64°; C4-C5-S6-H26 -83°; C12-C13-C14-C15 52° | 0.057 |
| 4 | C1-P2-C4-C5 -85°; C4-C5-S6-H26 -96°; C12-C13-C14-C15 -71° | 0.065 |
| 5 | C1-P2-C4-C5 -164°; C4-C5-S6-H26 -179°; C12-C13-C14-C15 171° | 0.081 |

## CP(C)[C@@H]1[C@@H](S)N[C@@H]2[C@H](Br)CC[C@]21C(C)(C)C

| conformer | shape | ΔE (eV) |
| --- | --- | --- |
| 1 | C1-P2-C4-C5 -64°; C4-C5-S6-H26 -172°; C12-C13-C14-C15 -50° | 0.000 |
| 2 | C1-P2-C4-C5 -165°; C4-C5-S6-H26 50°; C12-C13-C14-C15 -174° | 0.041 |
| 3 | C1-P2-C4-C5 21°; C4-C5-S6-H26 -172°; C12-C13-C14-C15 79° | 0.084 |
| 4 | C1-P2-C4-C5 -63°; C4-C5-S6-H26 -83°; C12-C13-C14-C15 67° | 0.104 |

## CP(C)[C@@H]1[C@@H]2[C@@H](C(F)F)CS[C@@]21Br

| conformer | shape | ΔE (eV) |
| --- | --- | --- |
| 1 | C1-P2-C4-C5 -101°; C5-C6-C7-F8 -60° | 0.000 |
| 2 | C1-P2-C4-C5 -105°; C5-C6-C7-F8 57° | 0.070 |
| 3 | C1-P2-C4-C5 -112°; C5-C6-C7-F8 56° | 0.088 |
| 4 | C1-P2-C4-C5 -15°; C5-C6-C7-F8 -65° | 0.290 |